Enthalpies of isomers (calculated, gas phase, 298.15 K):

**C7H8O4 (±0.009 eV)**

| isomer | relative enthalpy (eV) |
| --- | --- |
| O=C/C=C/C(=O)CCC(=O)O | 0.000 |
| O=C/C=C\C(=O)CCC(=O)O | 0.131 |

**C9H11F3N2 (±0.03 eV)**

| isomer | relative enthalpy (eV) |
| --- | --- |
| NCCNc1cccc(C(F)(F)F)c1 | 0.000 |
| NCc1cccc(NCC(F)(F)F)c1 | 0.056 |

**C8H16N2O (±0.009 eV)**

| isomer | relative enthalpy (eV) |
| --- | --- |
| NN[C@H]1CC[C@H]2COC[C@@H]2C1 | 0.047 |
| NN[C@H]1CC[C@H]2COC[C@H]2C1 | 0.000 |
| NN[C@H]1CC[C@@H]2COC[C@H]2C1 | 0.029 |
| NN[C@H]1CC[C@@H]2COC[C@@H]2C1 | 0.004 |